# Computed effects of one substituent (gas phase, 298.15 K, machine-learned potential, ±0.5 kcal/mol)

## Bond dissociation enthalpy

| substituent | molecule | product | bond dissociation enthalpy (kcal/mol) |
| --- | --- | --- | --- |
| 4-methylphenyl | CSSCc1ccc(C)cc1 | [CH2]SSCc1ccc(C)cc1 + [H] | 96.1 |
| dimethylphosphino | CSSCP(C)C | [CH2]SSCP(C)C + [H] | 95.6 |
| 2-furyl | CSSCc1ccco1 | [CH2]SSCc1ccco1 + [H] | 96.2 |
| cyano | CSSCC#N | [CH2]SSCC#N + [H] | 96.7 |
| tert-butyl | CSSCC(C)(C)C | [CH2]SSCC(C)(C)C + [H] | 95.2 |
| acetoxy | CSSCOC(C)=O | [CH2]SSCOC(C)=O + [H] | 96.1 |
| isopropenyl | C=C(C)CSSC | [CH2]SSCC(=C)C + [H] | 95.8 |
| ethynyl | C#CCSSC | C#CCSS[CH2] + [H] | 96.0 |
| cyclobutyl | CSSCC1CCC1 | [CH2]SSCC1CCC1 + [H] | 95.1 |
| benzyl | CSSCCc1ccccc1 | [CH2]SSCCc1ccccc1 + [H] | 95.2 |
| cyclopropyl | CSSCC1CC1 | [CH2]SSCC1CC1 + [H] | 95.4 |
| trifluoromethyl | CSSCC(F)(F)F | [CH2]SSCC(F)(F)F + [H] | 96.2 |
| bromo | CSSCBr | [CH2]SSCBr + [H] | 96.2 |
| nitro | CSSC[N+](=O)[O-] | [CH2]SSC[N+](=O)[O-] + [H] | 96.8 |
| methoxymethyl | COCCSSC | [CH2]SSCCOC + [H] | 95.3 |
| chloromethyl | CSSCCCl | [CH2]SSCCCl + [H] | 95.6 |
| propynyl | CC#CCSSC | [CH2]SSCC#CC + [H] | 95.9 |
| chloro | CSSCCl | [CH2]SSCCl + [H] | 96.2 |
| ethyl | CCCSSC | [CH2]SSCCC + [H] | 95.2 |
| 4-methoxyphenyl | COc1ccc(CSSC)cc1 | [CH2]SSCc1ccc(OC)cc1 + [H] | 95.9 |

| substituent | molecule | product | bond dissociation enthalpy (kcal/mol) |
| --- | --- | --- | --- |
| nitro | CN(C[N+](=O)[O-])C(=O)CCO | CN([CH][N+](=O)[O-])C(=O)CCO + [H] | 94.6 |
| phenyl | CN(Cc1ccccc1)C(=O)CCO | CN([CH]c1ccccc1)C(=O)CCO + [H] | 85.4 |
| acetyl | CC(=O)CN(C)C(=O)CCO | CC(=O)[CH]N(C)C(=O)CCO + [H] | 85.9 |
| mercapto | CN(CS)C(=O)CCO | CN([CH]S)C(=O)CCO + [H] | 94.3 |
| chloro | CN(CCl)C(=O)CCO | CN([CH]Cl)C(=O)CCO + [H] | 95.8 |
| vinyl | C=CCN(C)C(=O)CCO | C=C[CH]N(C)C(=O)CCO + [H] | 83.7 |
| methoxycarbonyl | COC(=O)CN(C)C(=O)CCO | COC(=O)[CH]N(C)C(=O)CCO + [H] | 87.6 |
| methyl | CCN(C)C(=O)CCO | C[CH]N(C)C(=O)CCO + [H] | 92.8 |
| carboxy | CN(CC(=O)O)C(=O)CCO | CN([CH]C(=O)O)C(=O)CCO + [H] | 87.9 |
| benzyl | CN(CCc1ccccc1)C(=O)CCO | CN([CH]Cc1ccccc1)C(=O)CCO + [H] | 95.9 |
| aminomethyl | CN(CCN)C(=O)CCO | CN([CH]CN)C(=O)CCO + [H] | 96.8 |
| ethyl | CCCN(C)C(=O)CCO | CC[CH]N(C)C(=O)CCO + [H] | 93.0 |
| acetamido | CC(=O)NCN(C)C(=O)CCO | CC(=O)N[CH]N(C)C(=O)CCO + [H] | 92.8 |
| tert-butyl | CN(CC(C)(C)C)C(=O)CCO | CN([CH]C(C)(C)C)C(=O)CCO + [H] | 96.9 |
| cyano | CN(CC#N)C(=O)CCO | CN([CH]C#N)C(=O)CCO + [H] | 84.4 |
| dimethylamino | CN(C)CN(C)C(=O)CCO | CN(C)[CH]N(C)C(=O)CCO + [H] | 91.2 |
| bromo | CN(CBr)C(=O)CCO | CN([CH]Br)C(=O)CCO + [H] | 96.8 |
| ethynyl | C#CCN(C)C(=O)CCO | C#C[CH]N(C)C(=O)CCO + [H] | 81.6 |
| hydroxymethyl | CN(CCO)C(=O)CCO | CN([CH]CO)C(=O)CCO + [H] | 94.5 |
| amino | CN(CN)C(=O)CCO | CN([CH]N)C(=O)CCO + [H] | 91.4 |

## Proton affinity

| substituent | molecule | product | proton affinity (kcal/mol) |
| --- | --- | --- | --- |
| amino | Nc1cccc(NCC=O)c1 | Nc1cccc([NH2+]CC=O)c1 | 219.3 |
| fluoro | O=CCNc1cccc(F)c1 | O=CC[NH2+]c1cccc(F)c1 | 211.2 |
| dimethylamino | CN(C)c1cccc(NCC=O)c1 | CN(C)c1cccc([NH2+]CC=O)c1 | 222.3 |
| methyl | Cc1cccc(NCC=O)c1 | Cc1cccc([NH2+]CC=O)c1 | 217.3 |
| hydroxy | O=CCNc1cccc(O)c1 | O=CC[NH2+]c1cccc(O)c1 | 215.9 |
| trifluoromethyl | O=CCNc1cccc(C(F)(F)F)c1 | O=CC[NH2+]c1cccc(C(F)(F)F)c1 | 208.7 |
| benzyl | O=CCNc1cccc(Cc2ccccc2)c1 | O=CC[NH2+]c1cccc(Cc2ccccc2)c1 | 219.0 |
| tert-butyl | CC(C)(C)c1cccc(NCC=O)c1 | CC(C)(C)c1cccc([NH2+]CC=O)c1 | 218.6 |
| carbamoyl | NC(=O)c1cccc(NCC=O)c1 | NC(=O)c1cccc([NH2+]CC=O)c1 | 214.1 |
| ethyl | CCc1cccc(NCC=O)c1 | CCc1cccc([NH2+]CC=O)c1 | 217.8 |
| acetoxy | CC(=O)Oc1cccc(NCC=O)c1 | CC(=O)Oc1cccc([NH2+]CC=O)c1 | 217.0 |
| phenyl | O=CCNc1cccc(-c2ccccc2)c1 | O=CC[NH2+]c1cccc(-c2ccccc2)c1 | 217.3 |
| formyl | O=CCNc1cccc(C=O)c1 | O=CC[NH2+]c1cccc(C=O)c1 | 211.6 |
| cyclopropyl | O=CCNc1cccc(C2CC2)c1 | O=CC[NH2+]c1cccc(C2CC2)c1 | 217.6 |
| vinyl | C=Cc1cccc(NCC=O)c1 | C=Cc1cccc([NH2+]CC=O)c1 | 216.3 |
| hydroxymethyl | O=CCNc1cccc(CO)c1 | O=CC[NH2+]c1cccc(CO)c1 | 218.4 |
| ethynyl | C#Cc1cccc(NCC=O)c1 | C#Cc1cccc([NH2+]CC=O)c1 | 213.8 |
| mercapto | O=CCNc1cccc(S)c1 | O=CC[NH2+]c1cccc(S)c1 | 214.4 |
| cyano | N#Cc1cccc(NCC=O)c1 | N#Cc1cccc([NH2+]CC=O)c1 | 205.8 |
| H | O=CCNc1ccccc1 | O=CC[NH2+]c1ccccc1 | 215.6 |